Conformers, calculated (isolated molecules, atoms numbered as in the SMILES, hydrogens last, ±0.4 kJ/mol):

**CN[C@H]1CC[C@H](C)[C@@H](O)N1C(=O)[C@@H]1CNC[C@H]2CCC[C@H]21**

| conformer | shape | energy above the lowest (kJ/mol) |
| --- | --- | --- |
| 1 | C1-N2-C3-C4 167°; C6-C8-O9-H36 82°; C8-N10-C11-O12 173°; N10-C11-C13-C14 -160°; C11 on C13 axial; C18 on C17 equatorial; C20 on C21 axial; hydrogen bond O9-H···N2 1.92 Å; hydrogen bond N15-H···O12 2.29 Å | 0.00 |
| 2 | C1-N2-C3-C4 60°; C6-C8-O9-H36 -168°; C8-N10-C11-O12 -3°; N10-C11-C13-C14 -172°; C11 on C13 axial; C18 on C17 equatorial; C20 on C21 axial | 7.71 |
| 3 | C1-N2-C3-C4 167°; C6-C8-O9-H36 80°; C8-N10-C11-O12 -1°; N10-C11-C13-C14 -162°; C11 on C13 axial; C18 on C17 equatorial; C20 on C21 axial; hydrogen bond O9-H···N2 1.96 Å; hydrogen bond N15-H···O12 2.27 Å | 9.87 |

**CN[C@H]1CC[C@H](C)[C@@H](O)N1C(=O)[C@@H]1CNC[C@@H]2CCC[C@H]21**

| conformer | shape | energy above the lowest (kJ/mol) |
| --- | --- | --- |
| 1 | C1-N2-C3-C4 166°; C6-C8-O9-H36 81°; C8-N10-C11-O12 175°; N10-C11-C13-C14 -85°; C11 on C13 equatorial; C18 on C17 equatorial; C20 on C21 equatorial; hydrogen bond O9-H···N2 1.97 Å | 0.00 |
| 2 | C1-N2-C3-C4 167°; C6-C8-O9-H36 80°; C8-N10-C11-O12 -7°; N10-C11-C13-C14 -135°; C11 on C13 equatorial; C18 on C17 equatorial; C20 on C21 equatorial; hydrogen bond O9-H···N2 1.97 Å | 12.54 |
| 3 | C1-N2-C3-C4 166°; C6-C8-O9-H36 81°; C8-N10-C11-O12 170°; N10-C11-C13-C14 67°; C11 on C13 equatorial; C18 on C17 equatorial; C20 on C21 equatorial; hydrogen bond O9-H···N2 1.94 Å | 15.89 |
| 4 | C1-N2-C3-C4 61°; C6-C8-O9-H36 82°; C8-N10-C11-O12 152°; N10-C11-C13-C14 -61°; hydrogen bond O9-H···N2 1.99 Å | 27.03 |

**CN[C@H]1CC[C@@H](C)[C@H](O)N1C(=O)[C@@H]1CNC[C@H]2CCC[C@@H]21**

| conformer | shape | energy above the lowest (kJ/mol) |
| --- | --- | --- |
| 1 | C1-N2-C3-C4 70°; C6-C8-O9-H36 179°; C8-N10-C11-O12 0°; N10-C11-C13-C14 -88°; C11 on C13 axial; C18 on C17 equatorial; C20 on C21 equatorial; hydrogen bond O9-H···O12 1.83 Å | 0.00 |
| 2 | C1-N2-C3-C4 178°; C6-C8-O9-H36 -177°; C8-N10-C11-O12 4°; N10-C11-C13-C14 -168°; C11 on C13 axial; C18 on C17 equatorial; C20 on C21 equatorial; hydrogen bond O9-H···O12 1.78 Å | 5.75 |
| 3 | C1-N2-C3-C4 -175°; C6-C8-O9-H36 -77°; C8-N10-C11-O12 -5°; N10-C11-C13-C14 -125°; hydrogen bond O9-H···O12 1.79 Å | 10.62 |
| 4 | C1-N2-C3-C4 75°; C6-C8-O9-H36 175°; C8-N10-C11-O12 -5°; N10-C11-C13-C14 -147°; hydrogen bond O9-H···O12 1.84 Å | 11.41 |
| 5 | C1-N2-C3-C4 71°; C6-C8-O9-H36 178°; C8-N10-C11-O12 1°; N10-C11-C13-C14 -114°; hydrogen bond O9-H···O12 1.84 Å | 14.51 |